Calculated proton affinities (isolated molecules, 298.15 K, ±0.02 eV)

C=C(C)CCCC(N)=O:

ion formed,atom,proton affinity (eV)
C=C(C)CCCC(N)=[OH+],O,9.450

C=C(C)CCCC1CO1:

ion formed,atom,proton affinity (eV)
C=C(C)CCCC1C[OH+]1,O,8.845